Computed tautomeric equilibria (isolated molecules, 298.15 K, ±1.2 to 3 kJ/mol)

tautomer A,tautomer B,ΔH (A to B) (kJ/mol),ΔG (A to B) (kJ/mol)
O=C(c1ccc([N+](=O)[O-])cc1)C(O)CO,O=C(CO)C(O)c1ccc([N+](=O)[O-])cc1,4,2
O=CC(O)C(O)c1ccc([N+](=O)[O-])cc1,O=C(CO)C(O)c1ccc([N+](=O)[O-])cc1,-7,-9
O=[N+]([O-])c1ccc(C(O)C(O)=CO)cc1,O=C(CO)C(O)c1ccc([N+](=O)[O-])cc1,-34,-35
O=[N+]([O-])c1ccc(C(O)=C(O)CO)cc1,O=C(CO)C(O)c1ccc([N+](=O)[O-])cc1,-26,-28
O=C(c1ccco1)C(O)CO,O=C(CO)C(O)c1ccco1,15,13
OCC(O)=C(O)c1ccco1,O=C(CO)C(O)c1ccco1,-25,-26
O=CC(O)C(O)c1ccco1,O=C(CO)C(O)c1ccco1,-8,-9
OC=C(O)C(O)c1ccco1,O=C(CO)C(O)c1ccco1,-41,-41
OC=C(Br)CO,O=CC(Br)CO,-29,-28
N=C(O)C(CO)CO,NC(=O)C(CO)CO,-56,-59
NC(O)=C(CO)CO,NC(=O)C(CO)CO,-100,-97
C=C(O)NC(Cl)CO,CC(=O)NC(Cl)CO,-107,-110
CC(O)=NC(Cl)CO,CC(=O)NC(Cl)CO,-55,-58
OCC(Cl)C=C(O)O,O=C(O)CC(Cl)CO,-99,-99
[O-][N+](O)=C(Cl)CO,O=[N+]([O-])C(Cl)CO,-52,-52
C#CC(O)=C(O)OC,C#CC(O)C(=O)OC,-89,-88
C#CC(=O)C(O)OC,C#CC(O)C(=O)OC,-60,-59